**Enthalpies of homolysis, computed (gas phase, 298.15 K, machine-learned potential, ±0.019 eV)**

C#CC=[N+]=[N-]:

bond: radicals formed | enthalpy of homolysis (eV)
C-C: [C]#C + [CH]=[N+]=[N-] | 5.352
C-H: [C]#CC=[N+]=[N-] + hydrogen atom, [H] | 5.132
C-H: C#C[C]=[N+]=[N-] + hydrogen atom, [H] | 4.047

CC#CC(N)=O:

C-C: methyl radical, [CH3] + [C]#CC(N)=O | 5.479
C-C: [C]#CC + N[C]=O | 5.137
C-N: CC#C[C]=O + amino radical, [NH2] | 4.195
C-H: [CH2]C#CC(N)=O + hydrogen atom, [H] | 3.944
N-H: CC#CC([NH])=O + hydrogen atom, [H] | 4.889

COc1cccc(S)c1:

C-O: methyl radical, [CH3] + [O]c1cccc(S)c1 | 2.832
C-O: methoxy radical, C[O] + Sc1c[c]ccc1 | 4.415
C-S: COc1c[c]ccc1 + sulfanyl radical, [SH] | 3.796
C-H: [CH2]Oc1cccc(S)c1 + hydrogen atom, [H] | 4.239
C-H: COc1[c]ccc(S)c1 + hydrogen atom, [H] | 4.914
C-H: COc1c[c]cc(S)c1 + hydrogen atom, [H] | 4.879
C-H: COc1cc[c]c(S)c1 + hydrogen atom, [H] | 4.938
S-H: COc1cccc([S])c1 + hydrogen atom, [H] | 3.468
C-H: COc1[c]c(S)ccc1 + hydrogen atom, [H] | 4.895

OCCC(O)Cl:

C-O: hydroxyl radical, [OH] + [CH2]CC(O)Cl | 4.192
C-C: [CH2]O + [CH2]C(O)Cl | 3.881
C-C: [CH2]CO + O[CH]Cl | 3.943
C-O: OCC[CH]Cl + hydroxyl radical, [OH] | 4.283
C-Cl: O[CH]CCO + chlorine atom, [Cl] | 3.639
O-H: [O]CCC(O)Cl + hydrogen atom, [H] | 4.602
C-H: O[CH]CC(O)Cl + hydrogen atom, [H] | 4.128
C-H: OC[CH]C(O)Cl + hydrogen atom, [H] | 4.366
C-H: OCC[C](O)Cl + hydrogen atom, [H] | 4.164
O-H: [O]C(Cl)CCO + hydrogen atom, [H] | 4.644

CSCC(N)CBr:

C-S: methyl radical, [CH3] + NC(C[S])CBr | 3.191
C-S: C[S] + [CH2]C(N)CBr | 3.224
C-C: [CH2]SC + N[CH]CBr | 3.058
C-N: CSC[CH]CBr + amino radical, [NH2] | 3.645
C-C: CSC[CH]N + [CH2]Br | 3.561
C-Br: [CH2]C(N)CSC + bromine atom, [Br] | 3.120
C-H: [CH2]SCC(N)CBr + hydrogen atom, [H] | 4.071
C-H: CS[CH]C(N)CBr + hydrogen atom, [H] | 4.028
C-H: CSC[C](N)CBr + hydrogen atom, [H] | 3.624
N-H: CSCC([NH])CBr + hydrogen atom, [H] | 4.396
C-H: CSCC(N)[CH]Br + hydrogen atom, [H] | 4.302

N=CC=CB(O)O:

C-C: [CH]=N + [CH]=CB(O)O | 4.475
C-B: [CH]=CC=N + O[B]O | 5.148
B-O: N=CC=C[B]O + hydroxyl radical, [OH] | 6.493
N-H: [N]=CC=CB(O)O + hydrogen atom, [H] | 4.056
C-H: N=[C]C=CB(O)O + hydrogen atom, [H] | 4.084
C-H: N=C[C]=CB(O)O + hydrogen atom, [H] | 4.558
C-H: N=CC=[C]B(O)O + hydrogen atom, [H] | 4.571
O-H: N=CC=CB([O])O + hydrogen atom, [H] | 5.055

OC1CCN(O)CC1:

C-O: hydroxyl radical, [OH] + ON1CC[CH]CC1 | 4.151
N-O: OC1CC[N]CC1 + hydroxyl radical, [OH] | 2.746
O-H: [O]C1CCN(O)CC1 + hydrogen atom, [H] | 4.595
C-H: O[C]1CCN(O)CC1 + hydrogen atom, [H] | 4.094
C-H: OC1[CH]CN(O)CC1 + hydrogen atom, [H] | 4.375
C-H: OC1C[CH]N(O)CC1 + hydrogen atom, [H] | 4.130
O-H: [O]N1CCC(O)CC1 + hydrogen atom, [H] | 3.237

CCC1CCNCC1:

C-C: methyl radical, [CH3] + [CH2]C1CCNCC1 | 3.880
C-C: ethyl radical, [CH2]C + [CH]1CCNCC1 | 3.812
C-H: [CH2]CC1CCNCC1 + hydrogen atom, [H] | 4.375
C-H: C[CH]C1CCNCC1 + hydrogen atom, [H] | 4.282
C-H: CC[C]1CCNCC1 + hydrogen atom, [H] | 4.236
C-H: CCC1[CH]CNCC1 + hydrogen atom, [H] | 4.346
C-H: CCC1C[CH]NCC1 + hydrogen atom, [H] | 3.985
N-H: CCC1CC[N]CC1 + hydrogen atom, [H] | 4.126